Computed tautomeric equilibria (isolated molecules, 298.15 K, machine-learned potential, ±0.6 kcal/mol)

tautomer A: tautomer B | ΔH (A to B) (kcal/mol) | ΔG (A to B) (kcal/mol)
C=C(O)OC(C[SiH3])C1CO1: CC(=O)OC(C[SiH3])C1CO1 | -26.9 | -27.4
C=C(O)OC(Cc1ccc(C)cc1)c1ccco1: CC(=O)OC(Cc1ccc(C)cc1)c1ccco1 | -27.1 | -27.8